# Binding of pairs of molecules, calculated (isolated molecules, best geometry found, against the relaxed molecules far apart, ±0.004 eV)

{"pair": "CS[C@@H]1CCO1 with N#Cc1ccccc1", "interaction_energy_ev": -0.266, "closest_contact": "O···H 2.56 Å"}